**Enthalpies of homolysis (calculated, isolated molecules, 298.15 K, ±0.02 eV)**

**CC(C)CSCC(=O)O**

bond: radicals formed; enthalpy of homolysis (eV)
C-C: [CH3] + C[CH]CSCC(=O)O; 3.830
C-C: C[CH]C + [CH2]SCC(=O)O; 3.554
C-S: [CH2]C(C)C + O=C(O)C[S]; 3.296
C-S: CC(C)C[S] + [CH2]C(=O)O; 2.970
C-C: [CH2]SCC(C)C + O=[C]O; 3.633
C-O: CC(C)CSC[C]=O + [OH]; 4.710
C-H: [CH2]C(C)CSCC(=O)O + [H]; 4.420
C-H: C[C](C)CSCC(=O)O + [H]; 4.129
C-H: CC(C)[CH]SCC(=O)O + [H]; 4.097
C-H: CC(C)CS[CH]C(=O)O + [H]; 3.678
O-H: CC(C)CSCC([O])=O + [H]; 4.611

**CC(C)CSCCO**

C-C: [CH3] + C[CH]CSCCO; 3.802
C-C: C[CH]C + [CH2]SCCO; 3.489
C-S: [CH2]C(C)C + OCC[S]; 3.203
C-S: CC(C)C[S] + [CH2]CO; 3.240
C-C: [CH2]SCC(C)C + [CH2]O; 3.467
C-O: [CH2]CSCC(C)C + [OH]; 4.100
C-H: [CH2]C(C)CSCCO + [H]; 4.420
C-H: C[C](C)CSCCO + [H]; 4.113
C-H: CC(C)[CH]SCCO + [H]; 4.028
C-H: CC(C)CS[CH]CO + [H]; 4.078
C-H: CC(C)CSC[CH]O + [H]; 4.057
O-H: CC(C)CSCC[O] + [H]; 4.626

**CC(C)CSCCl**

C-C: [CH3] + C[CH]CSCCl; 3.766
C-C: C[CH]C + [CH2]SCCl; 3.567
C-S: [CH2]C(C)C + [S]CCl; 3.290
C-S: CC(C)C[S] + [CH2]Cl; 3.090
C-Cl: [CH2]SCC(C)C + [Cl]; 3.289
C-H: [CH2]C(C)CSCCl + [H]; 4.412
C-H: C[C](C)CSCCl + [H]; 4.120
C-H: CC(C)[CH]SCCl + [H]; 4.098
C-H: CC(C)CS[CH]Cl + [H]; 3.979